# Computed enthalpies of isomers (gas phase, 298.15 K)

## C15H20N4OS2 (±1.3 kJ/mol)

isomer	relative enthalpy (kJ/mol)
C[C@H]([C@H]1C[C@H]2COCS[C@@H]2CCS1)n1nc2cccnc2n1	0.0
C[C@H]([C@H]1C[C@@H]2COCS[C@@H]2CCS1)n1nc2cccnc2n1	2.9
C[C@H]([C@H]1C[C@@H]2COCS[C@H]2CCS1)n1nc2cccnc2n1	10.8
C[C@H]([C@H]1C[C@H]2COCS[C@H]2CCS1)n1nc2cccnc2n1	14.1

## C12H18ClFN2 (±1.1 kJ/mol)

isomer	relative enthalpy (kJ/mol)
C#C[C@H]1C[C@H]2[C@@H](CCC[C@@]2(F)Cl)[C@H](CN)N1	0.0
C#C[C@H]1C[C@H]2[C@H](CCC[C@]2(F)Cl)[C@H](CN)N1	6.0
C#C[C@H]1C[C@H]2[C@H](CCC[C@@]2(F)Cl)[C@H](CN)N1	6.1
C#C[C@H]1C[C@@H]2[C@H](CCC[C@]2(F)Cl)[C@H](CN)N1	18.6

## C8H9NO2S (±2 kJ/mol)

isomer	relative enthalpy (kJ/mol)
CSc1ccc(C(N)=O)c(O)c1	0.0
CC(=O)NCC(=O)c1cccs1	57.0
COC(=O)c1cccnc1SC	86.4
NS(=O)(=O)c1ccc2c(c1)CC2	200.6
CC#Cc1ccc(S(C)(=O)=O)[nH]1	280.7

## C16H21F2N3 (±1.3 kJ/mol)

isomer	relative enthalpy (kJ/mol)
Cc1cnc(/N=C/[C@H]2CC[C@H]3NCCC[C@H]23)cc1C(F)F	0.0
Cc1cnc(/N=C/[C@H]2CC[C@H]3NCCC[C@@H]23)cc1C(F)F	7.5
Cc1cnc(/N=C/[C@H]2CC[C@@H]3NCCC[C@@H]23)cc1C(F)F	7.7
Cc1cnc(/N=C/[C@H]2CC[C@@H]3NCCC[C@H]23)cc1C(F)F	7.8